**Bonds broken and formed (computed, gas phase, 298.15 K, bond dissociation enthalpies in kJ/mol, ±1.8 kJ/mol)**

NC(Br)CCS + S (hydrogen sulfide) -> NC(S)Br + CCS; broken C-C in NC(Br)CCS 370.7, S-H in S (hydrogen sulfide) 380.5; formed C-S in NC(S)Br 293.9, C-H in CCS 421.1; ΔH 751.2 - 715.0 = 36.2 kJ/mol

CC(S)CS + [H][H] (hydrogen) -> CS (methanethiol) + CCS; broken C-C in CC(S)CS 325.8, H-H in [H][H] (hydrogen) 435.4; formed C-H in CS (methanethiol) 396.7, C-H in CCS 392.1; ΔH 761.2 - 788.8 = -27.6 kJ/mol

Oc1cccc(Cl)n1 + Br (hydrogen bromide) -> Oc1ccc(Br)c(Cl)n1 + [H][H] (hydrogen); broken C-H in Oc1cccc(Cl)n1 485.8, Br-H in Br (hydrogen bromide) 364.7; formed C-Br in Oc1ccc(Br)c(Cl)n1 343.6, H-H in [H][H] (hydrogen) 435.4; ΔH 850.5 - 779.0 = 71.5 kJ/mol

NC(O)(Br)CCl + F (hydrogen fluoride) -> NF + OC(Br)CCl; broken N-C in NC(O)(Br)CCl 382.6, F-H in F (hydrogen fluoride) 570.3; formed N-F in NF 291.8, C-H in OC(Br)CCl 405.9; ΔH 952.9 - 697.7 = 255.2 kJ/mol